## Enthalpies of isomers, computed (isolated molecules, 298.15 K)

### C17H25N3O2 (±0.014 eV)

isomer: relative enthalpy (eV)
- O[C@@H](NC[C@@H]1CCO[C@@H]2[C@H]3CCC[C@H]3N[C@H]12)c1ccccn1: 0.000
- O[C@@H](NC[C@H]1CCO[C@@H]2[C@@H]3CCC[C@@H]3N[C@@H]12)c1ccccn1: 0.221
- O[C@@H](NC[C@@H]1CCO[C@H]2[C@@H]3CCC[C@H]3N[C@@H]12)c1ccccn1: 0.568
- O[C@@H](NC[C@H]1CCO[C@@H]2[C@H]3CCC[C@@H]3N[C@@H]12)c1ccccn1: 0.794

### C9H10N2O (±0.02 eV)

- NC(=O)c1ncccc1C1CC1: 0.000
- N#CC[C@H]1C=C[C@@H](C(N)=O)C=C1: 0.084

### C6H8O2 (±0.008 eV)

- C#C[C@@H](O)/C=C/CO: 0.000
- C#C[C@@H](O)/C=C\CO: 0.040

### C12H14O2 (±0.03 eV)

- COc1ccc([C@@H]2CCCC2=O)cc1: 0.000
- CO[C@@H]1CC[C@H](c2ccccc2)C1=O: 0.161
- C=C(C)[C@@H]1CC[C@@H](c2ccco2)C1=O: 0.719
- O=C1[C@@H](c2ccco2)CC[C@@H]1C1CC1: 1.110